**Electron affinities of radicals (calculated, isolated molecules, 298.15 K, machine-learned potential, ±0.4 kcal/mol)**

radical: anion; electron affinity (kcal/mol)
[O]CC(Cl)CCCl: [O-]CC(Cl)CCCl; 60.5
[O]CC(Cl)CCS: [O-]CC(Cl)CCS; 57.5
OCC(Cl)CC[S]: OCC(Cl)CC[S-]; 61.0
[O]CCCCC(Cl)Cl: [O-]CCCCC(Cl)Cl; 55.6
[C]#CCCCOC=O: [C-]#CCCCOC=O; 74.4